**Bond lengths and angles of CC[C@H](B(O)O)[C@](C)(CC(N)=O)Sc1nnno1, calculated (gas phase, atoms numbered as in the SMILES, hydrogens last)**

bond	length (Å)
C1-C2	1.523
C2-C3	1.542
C3-B4	1.591
B4-O5	1.363
B4-O6	1.363
C3-C7	1.549
C7-C8	1.530
C7-C9	1.540
C9-C10	1.517
C10-N11	1.358
C10=O12	1.217
C7-S13	1.862
S13-C14	1.723
C14:N15	1.310
N15:N16	1.378
N16:N17	1.243
N17:O18	1.434
O18:C14	1.326

angle	value (degrees)
C1-C2-C3	110.6
C2-C3-B4	108.8
C2-C3-C7	113.1
B4-C3-C7	112.6
C3-B4-O5	118.4
C3-B4-O6	123.3
O5-B4-O6	118.3
C3-C7-C8	112.4
C3-C7-C9	113.4
C3-C7-S13	112.2
C8-C7-C9	111.4
C8-C7-S13	100.5
C9-C7-S13	106.1
C7-C9-C10	113.5